**Computed bond strengths (isolated molecules, 298.15 K, ±0.02 eV)**

COC(=O)c1c[nH]c(C#N)n1:

| bond | radicals formed | bond dissociation enthalpy (eV) |
| --- | --- | --- |
| C-O | methyl radical ([CH3]) + N#Cc1nc(C([O])=O)c[nH]1 | 3.870 |
| C-O | methoxy radical (C[O]) + N#Cc1nc([C]=O)c[nH]1 | 4.390 |
| C-C | CO[C]=O + N#Cc1n[c]c[nH]1 | 4.843 |
| C-C | COC(=O)c1c[nH][c]n1 + [C]#N | 5.806 |
| C-H | [CH2]OC(=O)c1c[nH]c(C#N)n1 + hydrogen atom ([H]) | 4.310 |
| C-H | COC(=O)c1[c][nH]c(C#N)n1 + hydrogen atom ([H]) | 5.304 |
| N-H | COC(=O)C1=C[N]C(C#N)=N1 + hydrogen atom ([H]) | 4.284 |

COC(=O)c1c[nH]c(C(=O)O)n1:

| bond | radicals formed | bond dissociation enthalpy (eV) |
| --- | --- | --- |
| C-O | methyl radical ([CH3]) + [O]C(=O)c1c[nH]c(C(=O)O)n1 | 3.862 |
| C-O | methoxy radical (C[O]) + O=[C]c1c[nH]c(C(=O)O)n1 | 4.385 |
| C-C | CO[C]=O + O=C(O)c1n[c]c[nH]1 | 4.866 |
| C-C | COC(=O)c1c[nH][c]n1 + O=[C]O | 4.886 |
| C-O | COC(=O)c1c[nH]c([C]=O)n1 + hydroxyl radical ([OH]) | 4.883 |
| C-H | [CH2]OC(=O)c1c[nH]c(C(=O)O)n1 + hydrogen atom ([H]) | 4.309 |
| C-H | COC(=O)c1[c][nH]c(C(=O)O)n1 + hydrogen atom ([H]) | 5.308 |
| N-H | COC(=O)C1=C[N]C(C(=O)O)=N1 + hydrogen atom ([H]) | 4.581 |
| O-H | COC(=O)c1c[nH]c(C([O])=O)n1 + hydrogen atom ([H]) | 4.951 |

COC(=O)c1c[nH]c(C(C)(C)C)n1:

| bond | radicals formed | bond dissociation enthalpy (eV) |
| --- | --- | --- |
| C-O | methyl radical ([CH3]) + CC(C)(C)c1nc(C([O])=O)c[nH]1 | 3.776 |
| C-O | methoxy radical (C[O]) + CC(C)(C)c1nc([C]=O)c[nH]1 | 4.330 |
| C-C | CO[C]=O + CC(C)(C)c1n[c]c[nH]1 | 4.891 |
| C-C | COC(=O)c1c[nH][c]n1 + tert-butyl radical (C[C](C)C) | 4.648 |
| C-C | COC(=O)c1c[nH]c([C](C)C)n1 + methyl radical ([CH3]) | 3.300 |
| C-H | [CH2]OC(=O)c1c[nH]c(C(C)(C)C)n1 + hydrogen atom ([H]) | 4.286 |
| C-H | COC(=O)c1[c][nH]c(C(C)(C)C)n1 + hydrogen atom ([H]) | 5.266 |
| N-H | COC(=O)C1=C[N]C(C(C)(C)C)=N1 + hydrogen atom ([H]) | 4.147 |
| C-H | [CH2]C(C)(C)c1nc(C(=O)OC)c[nH]1 + hydrogen atom ([H]) | 4.417 |

COC(=O)c1c[nH]c(C(F)(F)F)n1:

| bond | radicals formed | bond dissociation enthalpy (eV) |
| --- | --- | --- |
| C-O | methyl radical ([CH3]) + [O]C(=O)c1c[nH]c(C(F)(F)F)n1 | 3.851 |
| C-O | methoxy radical (C[O]) + O=[C]c1c[nH]c(C(F)(F)F)n1 | 4.378 |
| C-C | CO[C]=O + FC(F)(F)c1n[c]c[nH]1 | 4.854 |
| C-C | COC(=O)c1c[nH][c]n1 + F[C](F)F | 4.839 |
| C-F | COC(=O)c1c[nH]c([C](F)F)n1 + fluorine atom ([F]) | 5.195 |
| C-H | [CH2]OC(=O)c1c[nH]c(C(F)(F)F)n1 + hydrogen atom ([H]) | 4.305 |
| C-H | COC(=O)c1[c][nH]c(C(F)(F)F)n1 + hydrogen atom ([H]) | 5.306 |
| N-H | COC(=O)C1=C[N]C(C(F)(F)F)=N1 + hydrogen atom ([H]) | 4.381 |

COC(=O)c1c[nH]c(C2CC2)n1:

| bond | radicals formed | bond dissociation enthalpy (eV) |
| --- | --- | --- |
| C-O | methyl radical ([CH3]) + [O]C(=O)c1c[nH]c(C2CC2)n1 | 3.777 |
| C-O | methoxy radical (C[O]) + O=[C]c1c[nH]c(C2CC2)n1 | 4.335 |
| C-C | CO[C]=O + [c]1c[nH]c(C2CC2)n1 | 4.876 |
| C-C | COC(=O)c1c[nH][c]n1 + [CH]1CC1 | 5.214 |
| C-H | [CH2]OC(=O)c1c[nH]c(C2CC2)n1 + hydrogen atom ([H]) | 4.285 |
| C-H | COC(=O)c1[c][nH]c(C2CC2)n1 + hydrogen atom ([H]) | 5.272 |
| N-H | COC(=O)C1=C[N]C(C2CC2)=N1 + hydrogen atom ([H]) | 4.011 |
| C-H | COC(=O)c1c[nH]c([C]2CC2)n1 + hydrogen atom ([H]) | 4.360 |
| C-H | COC(=O)c1c[nH]c(C2[CH]C2)n1 + hydrogen atom ([H]) | 4.758 |

COC(=O)c1c[nH]c(C=O)n1:

| bond | radicals formed | bond dissociation enthalpy (eV) |
| --- | --- | --- |
| C-O | methyl radical ([CH3]) + [O]C(=O)c1c[nH]c(C=O)n1 | 3.842 |
| C-O | methoxy radical (C[O]) + O=[C]c1c[nH]c(C=O)n1 | 4.371 |
| C-C | CO[C]=O + O=Cc1n[c]c[nH]1 | 4.838 |
| C-C | COC(=O)c1c[nH][c]n1 + formyl radical ([CH]=O) | 4.571 |
| C-H | [CH2]OC(=O)c1c[nH]c(C=O)n1 + hydrogen atom ([H]) | 4.303 |
| C-H | COC(=O)c1[c][nH]c(C=O)n1 + hydrogen atom ([H]) | 5.280 |
| N-H | COC(=O)C1=C[N]C(C=O)=N1 + hydrogen atom ([H]) | 4.524 |
| C-H | COC(=O)c1c[nH]c([C]=O)n1 + hydrogen atom ([H]) | 4.100 |

COC(=O)c1c[nH]c(CN)n1:

| bond | radicals formed | bond dissociation enthalpy (eV) |
| --- | --- | --- |
| C-O | methyl radical ([CH3]) + NCc1nc(C([O])=O)c[nH]1 | 3.772 |
| C-O | methoxy radical (C[O]) + NCc1nc([C]=O)c[nH]1 | 4.322 |
| C-C | CO[C]=O + NCc1n[c]c[nH]1 | 4.877 |
| C-C | COC(=O)c1c[nH][c]n1 + [CH2]N | 4.523 |
| C-N | [CH2]c1nc(C(=O)OC)c[nH]1 + amino radical ([NH2]) | 3.297 |
| C-H | [CH2]OC(=O)c1c[nH]c(CN)n1 + hydrogen atom ([H]) | 4.284 |
| C-H | COC(=O)c1[c][nH]c(CN)n1 + hydrogen atom ([H]) | 5.265 |
| N-H | COC(=O)C1=C[N]C(CN)=N1 + hydrogen atom ([H]) | 4.240 |
| C-H | COC(=O)c1c[nH]c([CH]N)n1 + hydrogen atom ([H]) | 3.688 |
| N-H | COC(=O)c1c[nH]c(C[NH])n1 + hydrogen atom ([H]) | 4.334 |

COC(=O)c1c[nH]c(CO)n1:

| bond | radicals formed | bond dissociation enthalpy (eV) |
| --- | --- | --- |
| C-O | methyl radical ([CH3]) + [O]C(=O)c1c[nH]c(CO)n1 | 3.774 |
| C-O | methoxy radical (C[O]) + O=[C]c1c[nH]c(CO)n1 | 4.322 |
| C-C | CO[C]=O + OCc1n[c]c[nH]1 | 4.873 |
| C-C | COC(=O)c1c[nH][c]n1 + [CH2]O | 4.619 |
| C-O | [CH2]c1nc(C(=O)OC)c[nH]1 + hydroxyl radical ([OH]) | 3.578 |
| C-H | [CH2]OC(=O)c1c[nH]c(CO)n1 + hydrogen atom ([H]) | 4.288 |
| C-H | COC(=O)c1[c][nH]c(CO)n1 + hydrogen atom ([H]) | 5.272 |
| N-H | COC(=O)C1=C[N]C(CO)=N1 + hydrogen atom ([H]) | 4.167 |
| C-H | COC(=O)c1c[nH]c([CH]O)n1 + hydrogen atom ([H]) | 3.682 |
| O-H | COC(=O)c1c[nH]c(C[O])n1 + hydrogen atom ([H]) | 4.553 |